Calculated positions (Å), relaxed molecules. Atoms in the order of the SMILES, hydrogens last

CC/C=C\N(C)CC:

atom,x (Å),y (Å),z (Å)
C1,-0.879,-0.156,3.063
C2,-1.446,0.289,1.715
C3,-1.305,-0.773,0.660
C4,-0.348,-0.999,-0.260
N5,0.842,-0.348,-0.552
C6,1.138,0.931,0.050
C7,1.306,-0.495,-1.923
C8,0.551,0.354,-2.937
H9,-1.045,0.596,3.834
H10,-1.347,-1.085,3.387
H11,0.192,-0.342,2.987
H12,-0.980,1.225,1.415
H13,-2.509,0.508,1.836
H14,-2.069,-1.541,0.685
H15,-0.480,-1.877,-0.882
H16,1.109,0.849,1.134
H17,2.146,1.223,-0.240
H18,0.450,1.727,-0.257
H19,1.226,-1.550,-2.189
H20,2.368,-0.241,-1.939
H21,0.664,1.417,-2.726
H22,-0.512,0.116,-2.918
H23,0.927,0.171,-3.943

O=C(CO[N+](=O)[O-])NCc1ccccc1:

atom,x (Å),y (Å),z (Å)
O1,-1.772,2.499,0.076
C2,-1.847,1.410,0.610
C3,-2.280,1.316,2.064
O4,-1.927,0.083,2.701
N5,-0.538,-0.001,2.995
O6,-0.237,-1.055,3.471
O7,0.138,0.959,2.736
N8,-1.616,0.227,0.001
C9,-1.076,0.144,-1.344
C10,0.356,-0.327,-1.351
C11,1.314,0.338,-0.583
C12,2.635,-0.089,-0.587
C13,3.014,-1.185,-1.359
C14,2.066,-1.850,-2.125
C15,0.740,-1.422,-2.118
H16,-1.877,2.168,2.602
H17,-3.366,1.322,2.123
H18,-1.663,-0.611,0.556
H19,-1.692,-0.527,-1.942
H20,-1.159,1.145,-1.763
H21,1.021,1.191,0.016
H22,3.368,0.431,0.012
H23,4.042,-1.518,-1.358
H24,2.352,-2.703,-2.723
H25,0.003,-1.945,-2.712